**Conformers, calculated (gas phase, atoms numbered as in the SMILES, hydrogens last, ±0.1 kcal/mol)**

Cc1ncnc(CC=O)n1:

| conformer | shape | ΔE (kcal/mol) |
| --- | --- | --- |
| 1 | N5-C6-C7-C8 -89°; C6-C7-C8-O9 -1° | 0.00 |
| 2 | N5-C6-C7-C8 90°; C6-C7-C8-O9 0° | 0.03 |

17
Cc1ncnc(CC=O)n1 conformer 1, 0.00 kcal/mol
C -1.6593 2.1104 0.9931
C -1.2095 0.9014 0.2454
N -2.1474 0.0581 -0.1994
C -1.6775 -1.0040 -0.8453
N -0.3967 -1.2851 -1.0699
C 0.4518 -0.3844 -0.5720
C 1.9109 -0.6585 -0.7282
C 2.4515 -1.4667 0.4300
O 1.7922 -1.8335 1.3679
N 0.1048 0.7235 0.0810
H -1.7338 1.8647 2.0529
H -0.9361 2.9121 0.8812
H -2.6410 2.4201 0.6481
H -2.4066 -1.7051 -1.2297
H 2.4727 0.2753 -0.7738
H 2.0978 -1.2204 -1.6440
H 3.5260 -1.7079 0.3627

17
Cc1ncnc(CC=O)n1 conformer 2, 0.03 kcal/mol
C 2.3041 1.6471 -0.4124
C 1.1117 1.0162 0.2238
N 0.6033 1.6006 1.3139
C -0.4365 0.9689 1.8487
N -0.9924 -0.1524 1.3976
C -0.4137 -0.6415 0.3000
C -1.0164 -1.8664 -0.3051
C -2.0725 -1.5204 -1.3310
O -2.3912 -0.3976 -1.6256
N 0.6370 -0.1080 -0.3209
H 3.2075 1.2289 0.0327
H 2.3196 1.4321 -1.4765
H 2.3017 2.7176 -0.2320
H -0.8732 1.4085 2.7358
H -1.4866 -2.4796 0.4647
H -0.2511 -2.4632 -0.8029
H -2.5514 -2.3909 -1.8110

N#CC[C@H]1CC[C@@H](S)CC1:

| conformer | shape | ΔE (kcal/mol) |
| --- | --- | --- |
| 1 | C2-C3-C4-C5 176°; C6-C7-S8-H19 64°; C3 on C4 axial; S8 on C7 equatorial | 0.00 |
| 2 | C2-C3-C4-C5 176°; C6-C7-S8-H19 179°; C3 on C4 axial; S8 on C7 equatorial | 0.10 |
| 3 | C2-C3-C4-C5 60°; C6-C7-S8-H19 179°; C3 on C4 axial; S8 on C7 equatorial | 0.13 |
| 4 | C2-C3-C4-C5 -64°; C6-C7-S8-H19 63°; C3 on C4 axial; S8 on C7 equatorial | 1.54 |
| 5 | C2-C3-C4-C5 -64°; C6-C7-S8-H19 180°; C3 on C4 axial; S8 on C7 equatorial | 2.64 |

N#CC[C@H]1CC[C@H](S)CC1:

| conformer | shape | ΔE (kcal/mol) |
| --- | --- | --- |
| 1 | C2-C3-C4-C5 -62°; C6-C7-S8-H19 -63°; C3 on C4 equatorial; S8 on C7 equatorial | 0.00 |
| 2 | C2-C3-C4-C5 61°; C6-C7-S8-H19 -61°; C3 on C4 equatorial; S8 on C7 equatorial | 0.07 |
| 3 | C2-C3-C4-C5 -63°; C6-C7-S8-H19 179°; C3 on C4 equatorial; S8 on C7 equatorial | 0.14 |
| 4 | C2-C3-C4-C5 176°; C6-C7-S8-H19 58°; C3 on C4 equatorial; S8 on C7 equatorial | 0.30 |
| 5 | C2-C3-C4-C5 60°; C6-C7-S8-H19 175°; C3 on C4 axial; S8 on C7 axial | 2.61 |

C[C@@H](O[C@@]1(OCc2ccccc2)NC[C@@H]2CSCS[C@H]2N1)[N+](=O)[O-]:

| conformer | shape | ΔE (kcal/mol) |
| --- | --- | --- |
| 1 | C1-C2-O3-C4 -154°; C2-O3-C4-O5 -176°; O3-C4-O5-C6 57°; C4-O5-C6-C7 -99°; O5-C6-C7-C8 -65°; O3 on C4 equatorial; O5 on C4 axial; C16 on C15 equatorial; S19 on C20 equatorial; C14 on C15 equatorial; N21 on C20 equatorial | 0.00 |
| 2 | C1-C2-O3-C4 -148°; C2-O3-C4-O5 -55°; O3-C4-O5-C6 -78°; C4-O5-C6-C7 175°; O5-C6-C7-C8 87° | 1.65 |
| 3 | C1-C2-O3-C4 -153°; C2-O3-C4-O5 -59°; O3-C4-O5-C6 -75°; C4-O5-C6-C7 -179°; O5-C6-C7-C8 105° | 1.76 |
| 4 | C1-C2-O3-C4 -150°; C2-O3-C4-O5 -175°; O3-C4-O5-C6 -41°; C4-O5-C6-C7 -67°; O5-C6-C7-C8 -67°; O3 on C4 equatorial; O5 on C4 axial; C16 on C15 equatorial; S19 on C20 equatorial; C14 on C15 equatorial; N21 on C20 equatorial | 2.92 |
| 5 | C1-C2-O3-C4 -109°; C2-O3-C4-O5 -55°; O3-C4-O5-C6 -82°; C4-O5-C6-C7 73°; O5-C6-C7-C8 73° | 4.49 |

C[C@@H](O[C@@]1(OCc2ccccc2)NC[C@H]2CSCS[C@@H]2N1)[N+](=O)[O-]:

| conformer | shape | ΔE (kcal/mol) |
| --- | --- | --- |
| 1 | C1-C2-O3-C4 -154°; C2-O3-C4-O5 -49°; O3-C4-O5-C6 -157°; C4-O5-C6-C7 89°; O5-C6-C7-C8 -150° | 0.00 |
| 2 | C1-C2-O3-C4 -154°; C2-O3-C4-O5 60°; O3-C4-O5-C6 -170°; C4-O5-C6-C7 -70°; O5-C6-C7-C8 -65° | 0.93 |
| 3 | C1-C2-O3-C4 -151°; C2-O3-C4-O5 57°; O3-C4-O5-C6 65°; C4-O5-C6-C7 96°; O5-C6-C7-C8 35° | 1.11 |
| 4 | C1-C2-O3-C4 -158°; C2-O3-C4-O5 -158°; O3-C4-O5-C6 -51°; C4-O5-C6-C7 -179°; O5-C6-C7-C8 84° | 1.68 |
| 5 | C1-C2-O3-C4 -160°; C2-O3-C4-O5 -54°; O3-C4-O5-C6 119°; C4-O5-C6-C7 74°; O5-C6-C7-C8 -152° | 3.41 |

C[C@@H](O[C@@]1(OCc2ccccc2)NC[C@H]2CSCS[C@H]2N1)[N+](=O)[O-]:

| conformer | shape | ΔE (kcal/mol) |
| --- | --- | --- |
| 1 | C1-C2-O3-C4 -173°; C2-O3-C4-O5 116°; O3-C4-O5-C6 64°; C4-O5-C6-C7 -157°; O5-C6-C7-C8 -91°; O3 on C4 equatorial; O5 on C4 axial; C16 on C15 axial; S19 on C20 equatorial; C14 on C15 equatorial; N21 on C20 axial | 0.00 |
| 2 | C1-C2-O3-C4 36°; C2-O3-C4-O5 166°; O3-C4-O5-C6 -55°; C4-O5-C6-C7 94°; O5-C6-C7-C8 51°; O3 on C4 equatorial; O5 on C4 axial; C16 on C15 axial; S19 on C20 equatorial; C14 on C15 equatorial; N21 on C20 axial; hydrogen bond N21-H···O24 2.15 Å | 3.92 |
| 3 | C1-C2-O3-C4 41°; C2-O3-C4-O5 155°; O3-C4-O5-C6 41°; C4-O5-C6-C7 65°; O5-C6-C7-C8 67°; O3 on C4 equatorial; O5 on C4 axial; C16 on C15 axial; S19 on C20 equatorial; C14 on C15 equatorial; N21 on C20 axial; hydrogen bond N21-H···O23 2.21 Å | 4.47 |
| 4 | C1-C2-O3-C4 -149°; C2-O3-C4-O5 61°; O3-C4-O5-C6 65°; C4-O5-C6-C7 104°; O5-C6-C7-C8 -121°; hydrogen bond N21-H···O24 2.24 Å | 4.57 |
| 5 | C1-C2-O3-C4 -148°; C2-O3-C4-O5 38°; O3-C4-O5-C6 170°; C4-O5-C6-C7 -99°; O5-C6-C7-C8 122°; O3 on C4 axial; O5 on C4 equatorial; C16 on C15 equatorial; S19 on C20 axial; C14 on C15 axial; N21 on C20 equatorial; hydrogen bond N21-H···O24 2.12 Å | 4.63 |